Bond dissociation enthalpies (computed, gas phase, 298.15 K, ±0.5 kcal/mol):

CC(N)(C#N)C(N)=O:

| bond | radicals formed | bond dissociation enthalpy (kcal/mol) |
| --- | --- | --- |
| C-C | [CH3] (methyl radical) + N#C[C](N)C(N)=O | 65.2 |
| C-N | C[C](C#N)C(N)=O + [NH2] (amino radical) | 73.2 |
| C-C | C[C](N)C(N)=O + [C]#N | 99.0 |
| C-C | C[C](N)C#N + N[C]=O | 69.2 |
| C-N | CC(N)([C]=O)C#N + [NH2] (amino radical) | 101.6 |
| C-H | [CH2]C(N)(C#N)C(N)=O + [H] (hydrogen atom) | 103.7 |
| N-H | CC([NH])(C#N)C(N)=O + [H] (hydrogen atom) | 101.9 |
| N-H | CC(N)(C#N)C([NH])=O + [H] (hydrogen atom) | 114.6 |

CC(N)(C#N)C1CC1:

| bond | radicals formed | bond dissociation enthalpy (kcal/mol) |
| --- | --- | --- |
| C-C | [CH3] (methyl radical) + N#C[C](N)C1CC1 | 74.5 |
| C-N | C[C](C#N)C1CC1 + [NH2] (amino radical) | 75.7 |
| C-C | C[C](N)C1CC1 + [C]#N | 112.0 |
| C-C | C[C](N)C#N + [CH]1CC1 | 83.9 |
| C-H | [CH2]C(N)(C#N)C1CC1 + [H] (hydrogen atom) | 103.7 |
| N-H | CC([NH])(C#N)C1CC1 + [H] (hydrogen atom) | 103.4 |
| C-H | CC(N)(C#N)[C]1CC1 + [H] (hydrogen atom) | 108.3 |
| C-H | CC(N)(C#N)C1[CH]C1 + [H] (hydrogen atom) | 109.3 |

CC(N)(C#N)C1CCC1:

| bond | radicals formed | bond dissociation enthalpy (kcal/mol) |
| --- | --- | --- |
| C-C | [CH3] (methyl radical) + N#C[C](N)C1CCC1 | 75.2 |
| C-N | C[C](C#N)C1CCC1 + [NH2] (amino radical) | 77.9 |
| C-C | C[C](N)C1CCC1 + [C]#N | 113.3 |
| C-C | C[C](N)C#N + [CH]1CCC1 | 76.5 |
| C-H | [CH2]C(N)(C#N)C1CCC1 + [H] (hydrogen atom) | 103.5 |
| N-H | CC([NH])(C#N)C1CCC1 + [H] (hydrogen atom) | 102.9 |
| C-H | CC(N)(C#N)[C]1CCC1 + [H] (hydrogen atom) | 100.7 |
| C-H | CC(N)(C#N)C1[CH]CC1 + [H] (hydrogen atom) | 100.4 |
| C-H | CC(N)(C#N)C1C[CH]C1 + [H] (hydrogen atom) | 100.4 |

CC(N)(C#N)CCO:

| bond | radicals formed | bond dissociation enthalpy (kcal/mol) |
| --- | --- | --- |
| C-C | [CH3] (methyl radical) + N#C[C](N)CCO | 74.4 |
| C-N | C[C](C#N)CCO + [NH2] (amino radical) | 78.2 |
| C-C | C[C](N)CCO + [C]#N | 111.1 |
| C-C | C[C](N)C#N + [CH2]CO | 75.3 |
| C-C | [CH2]C(C)(N)C#N + [CH2]O | 89.4 |
| C-O | [CH2]CC(C)(N)C#N + [OH] (hydroxyl radical) | 94.5 |
| C-H | [CH2]C(N)(C#N)CCO + [H] (hydrogen atom) | 103.4 |
| N-H | CC([NH])(C#N)CCO + [H] (hydrogen atom) | 103.2 |
| C-H | CC(N)(C#N)[CH]CO + [H] (hydrogen atom) | 102.0 |
| C-H | CC(N)(C#N)C[CH]O + [H] (hydrogen atom) | 92.4 |
| O-H | CC(N)(C#N)CC[O] + [H] (hydrogen atom) | 105.8 |